Conformers, computed (gas phase, atoms numbered as in the SMILES, hydrogens last, from a machine-learned potential, ±0.4 kJ/mol)

C(=C/n1ccnn1)/c1n[nH]c2c1NCCCC2:

conformer,shape,relative energy (kJ/mol)
1,C1-C2-N3-C4 44°; C2-C1-C8-N9 -137°,0.0
2,C1-C2-N3-C4 -37°; C2-C1-C8-N9 142°,1.5
3,C1-C2-N3-C4 -6°; C2-C1-C8-N9 20°,3.8
4,C1-C2-N3-C4 -27°; C2-C1-C8-N9 142°,8.4

C(=C\n1ccnn1)/c1n[nH]c2c1NCCCC2:

conformer,shape,relative energy (kJ/mol)
1,C1-C2-N3-C4 180°; C2-C1-C8-N9 -4°,0.0
2,C1-C2-N3-C4 -4°; C2-C1-C8-N9 153°,1.2
3,C1-C2-N3-C4 -2°; C2-C1-C8-N9 2°,4.0
4,C1-C2-N3-C4 171°; C2-C1-C8-N9 151°,5.6
5,C1-C2-N3-C4 -166°; C2-C1-C8-N9 -151°,10.6

CS(=O)(=O)c1cccc(C(=O)CN)c1:

conformer,shape,relative energy (kJ/mol)
1,C1-S2-C5-C6 88°; C8-C9-C10-O11 -1°; C9-C10-C12-N13 -179°; C10-C12-N13-H23 -54°,0.0
2,C1-S2-C5-C6 -97°; C8-C9-C10-O11 175°; C9-C10-C12-N13 -179°; C10-C12-N13-H23 -56°,2.4
3,C1-S2-C5-C6 -93°; C8-C9-C10-O11 6°; C9-C10-C12-N13 -69°; C10-C12-N13-H23 -71°,6.7

COc1cc2c(Br)c(C(=O)Nc3cccc4[nH]nnc34)ccc2s1:

conformer,shape,relative energy (kJ/mol)
1,C1-O2-C3-C4 1°; C6-C8-C9-O10 136°; C8-C9-N11-C12 178°; C9-N11-C12-C13 4°,0.0
2,C1-O2-C3-C4 0°; C6-C8-C9-O10 54°; C8-C9-N11-C12 -177°; C9-N11-C12-C13 1°,3.4
3,C1-O2-C3-C4 0°; C6-C8-C9-O10 48°; C8-C9-N11-C12 -176°; C9-N11-C12-C13 -2°,3.4
4,C1-O2-C3-C4 1°; C6-C8-C9-O10 56°; C8-C9-N11-C12 -179°; C9-N11-C12-C13 4°,3.6

N[C@@H](O)[C@H](O)C[C@@H]1CO1:

conformer,shape,relative energy (kJ/mol)
1,H10-N1-C2-O3 66°; N1-C2-O3-H13 163°; N1-C2-C4-O5 -171°; C2-C4-O5-H15 -170°; C2-C4-C6-C7 -177°; hydrogen bond O3-H···O5 2.08 Å; hydrogen bond O5-H···O9 1.94 Å,0.0
2,H10-N1-C2-O3 -54°; N1-C2-O3-H13 164°; N1-C2-C4-O5 -175°; C2-C4-O5-H15 -87°; C2-C4-C6-C7 53°; hydrogen bond O3-H···O5 2.17 Å; hydrogen bond O5-H···O9 2.00 Å,2.0
3,H10-N1-C2-O3 66°; N1-C2-O3-H13 50°; N1-C2-C4-O5 66°; C2-C4-O5-H15 -46°; C2-C4-C6-C7 -59°; hydrogen bond O3-H···O9 1.97 Å,2.9
4,H10-N1-C2-O3 167°; N1-C2-O3-H13 72°; N1-C2-C4-O5 -61°; C2-C4-O5-H15 52°; C2-C4-C6-C7 -175°; hydrogen bond O3-H···O5 2.29 Å; hydrogen bond O5-H···N1 2.28 Å,6.9
5,H10-N1-C2-O3 166°; N1-C2-O3-H13 73°; N1-C2-C4-O5 -61°; C2-C4-O5-H15 49°; C2-C4-C6-C7 -79°; hydrogen bond O3-H···O5 2.26 Å; hydrogen bond O5-H···N1 2.24 Å,10.3

CC(C)(C)[C@@]1(/C=C/c2ccnnc2)CCCO1:

conformer,shape,relative energy (kJ/mol)
1,C1-C2-C5-C6 -65°; C2-C5-C6-C7 -122°; C6-C7-C8-C9 -165°,0.0
2,C1-C2-C5-C6 -65°; C2-C5-C6-C7 -123°; C6-C7-C8-C9 13°,0.4
3,C1-C2-C5-C6 -66°; C2-C5-C6-C7 -126°; C6-C7-C8-C9 163°,0.4
4,C1-C2-C5-C6 64°; C2-C5-C6-C7 -111°; C6-C7-C8-C9 -5°,0.5
5,C1-C2-C5-C6 -71°; C2-C5-C6-C7 94°; C6-C7-C8-C9 -14°,6.1